Enthalpies of isomers (calculated, isolated molecules, 298.15 K)

C11H19NO (±1 kJ/mol):

| isomer | ΔH relative to the lowest isomer listed (kJ/mol) |
| --- | --- |
| C1CO[C@H]2CC[C@@H]3CCNC[C@]32C1 | 97 |
| C1CO[C@H]2CC[C@H]3CCNC[C@]32C1 | 9 |
| C1CO[C@H]2CC[C@H]3CCNC[C@@]32C1 | 7 |
| C1CO[C@H]2CC[C@@H]3CCNC[C@@]32C1 | 0 |

C6H12OSi (±0.8 kJ/mol):

| isomer | ΔH relative to the lowest isomer listed (kJ/mol) |
| --- | --- |
| CC/C=C\C(=O)C[SiH3] | 8 |
| CC/C=C/C(=O)C[SiH3] | 0 |

C9H8O (±0.8 kJ/mol):

| isomer | ΔH relative to the lowest isomer listed (kJ/mol) |
| --- | --- |
| O=C[C@H]1C=CC2=CC=C[C@@H]21 | 4 |
| O=C[C@H]1C=CC2=CC=C[C@H]21 | 0 |

C13H11N3O3S (±1.3 kJ/mol):

| isomer | ΔH relative to the lowest isomer listed (kJ/mol) |
| --- | --- |
| CS(=O)(=O)c1ccc(C=O)c(/C=N\c2ncccn2)c1 | 12 |
| CS(=O)(=O)c1ccc(C=O)c(/C=N/c2ncccn2)c1 | 0 |

C7H13NS2 (±0.8 kJ/mol):

| isomer | ΔH relative to the lowest isomer listed (kJ/mol) |
| --- | --- |
| C1CS[C@H]2NCSC[C@H]2C1 | 21 |
| C1CS[C@H]2NCSC[C@@H]2C1 | 0 |

C6H9F3N4O2 (±1 kJ/mol):

| isomer | ΔH relative to the lowest isomer listed (kJ/mol) |
| --- | --- |
| NC(=O)N1NC[C@H](C(F)(F)F)[C@@H]1/C=N/O | 14 |
| NC(=O)N1NC[C@H](C(F)(F)F)[C@@H]1/C=N\O | 11 |
| NC(=O)N1NC[C@H](C(F)(F)F)[C@H]1/C=N\O | 5 |
| NC(=O)N1NC[C@H](C(F)(F)F)[C@H]1/C=N/O | 0 |

C5H8FN3 (±1.7 kJ/mol):

| isomer | ΔH relative to the lowest isomer listed (kJ/mol) |
| --- | --- |
| N#CN1CCN(F)CC1 | 206 |
| CN(C)c1cc(F)[nH]n1 | 64 |
| CN(C)c1cc(F)n[nH]1 | 58 |
| CC(C)c1n[nH]nc1F | 37 |
| NCc1cc(CF)n[nH]1 | 12 |
| Cc1[nH]nc(F)c1CN | 10 |
| CN(C)c1c[nH]c(F)n1 | 4 |
| CN(C)c1nc(F)c[nH]1 | 0 |

C9H17NO (±0.9 kJ/mol):

| isomer | ΔH relative to the lowest isomer listed (kJ/mol) |
| --- | --- |
| CCO[C@H]1C[C@@H]2CCN[C@H]2C1 | 44 |
| CCO[C@H]1C[C@H]2CCN[C@@H]2C1 | 44 |
| CCO[C@H]1C[C@H]2CCN[C@H]2C1 | 3 |
| CCO[C@H]1C[C@@H]2CCN[C@@H]2C1 | 0 |